Geometry and vibrations, computed (isolated molecules, Å, at the energy minimum):

C[C@@H](S)c1n[nH]c(Cc2nncc(Oc3cncnc3)n2)n1, C12H12N8OS:

Frequencies (harmonic, cm-1): 9, 19, 23, 34, 59, 61, 91, 101, 143, 184, 191, 194, 233, 255, 258, 272, 301, 330, 356, 389, 398, 418, 449, 470, 476, 588, 611, 624, 626, 647, 678, 691, 725, 734, 742, 777, 783, 792, 816, 861, 894, 920, 929, 954, 978, 998, 1009, 1017, 1027, 1036, 1055, 1076, 1086, 1099, 1113, 1135, 1154, 1189, 1195, 1214, 1232, 1250, 1276, 1299, 1308, 1321, 1360, 1365, 1394, 1401, 1412, 1445, 1451, 1470, 1472, 1487, 1496, 1506, 1547, 1583, 1590, 1605, 1618, 1628, 2700, 3038, 3039, 3092, 3119, 3140, 3142, 3185, 3186, 3205, 3215, 3627
Zero-point energy: 156.8 kcal/mol
Entropy at 298.15 K (vibrations below 60 cm^-1 counted as 60): 603.6 J/(mol K)
Rotational constants (GHz): 0.479, 0.105, 0.092

34
C[C@@H](S)c1n[nH]c(Cc2nncc(Oc3cncnc3)n2)n1 C12H12N8OS
C 1.4011 3.3753 3.8264
C 0.5955 4.2064 2.8372
S 1.6173 5.4815 2.0257
C -0.0755 3.3501 1.8206
N -1.3854 3.3379 1.6518
N -1.5359 2.4367 0.6534
C -0.3446 1.9461 0.2835
C -0.1078 0.9627 -0.8139
C -1.1577 -0.0982 -0.9789
N -2.4259 0.2631 -0.8654
N -3.3795 -0.6642 -1.0553
C -3.0183 -1.8919 -1.3467
C -1.6544 -2.2258 -1.4526
O -1.3613 -3.5058 -1.7373
C -0.0222 -3.8581 -1.8552
C 0.5287 -4.7316 -0.9391
N 1.7890 -5.1508 -1.0607
C 2.4670 -4.6752 -2.1031
N 2.0201 -3.8372 -3.0412
C 0.7607 -3.4292 -2.9136
N -0.7154 -1.3382 -1.2745
N 0.6125 2.5032 1.0021
H 0.7481 2.6722 4.3446
H 2.1652 2.8081 3.2977
H 1.8848 4.0190 4.5572
H -0.1798 4.7723 3.3521
H 2.3771 4.6132 1.3470
H -2.4378 2.1525 0.3066
H 0.8521 0.4855 -0.6396
H -0.0307 1.5008 -1.7631
H -3.7965 -2.6250 -1.4983
H -0.0519 -5.0994 -0.1032
H 3.4913 -5.0052 -2.2028
H 0.3700 -2.7513 -3.6614

C[C@@H](S[C@@H](CO)Oc1nc(N(C)C)no1)S(=O)(=O)NCO, C9H18N4O6S2:

Frequencies (harmonic, cm-1): 26, 37, 50, 67, 82, 87, 96, 109, 117, 132, 138, 154, 170, 175, 181, 205, 213, 220, 228, 239, 263, 274, 288, 306, 346, 352, 364, 386, 419, 430, 455, 500, 509, 567, 580, 588, 592, 623, 694, 710, 752, 772, 780, 797, 835, 852, 906, 949, 952, 988, 1029, 1050, 1050, 1062, 1078, 1086, 1094, 1095, 1100, 1110, 1136, 1139, 1173, 1189, 1222, 1250, 1266, 1271, 1277, 1280, 1298, 1301, 1368, 1393, 1394, 1399, 1412, 1431, 1453, 1457, 1464, 1490, 1494, 1498, 1501, 1505, 1505, 1508, 1511, 1514, 1531, 1634, 1653, 3002, 3014, 3046, 3054, 3077, 3090, 3100, 3108, 3112, 3137, 3151, 3154, 3157, 3163, 3212, 3389, 3766, 3859
Zero-point energy: 192.7 kcal/mol
Entropy at 298.15 K (vibrations below 60 cm^-1 counted as 60): 664.1 J/(mol K)
Rotational constants (GHz): 0.346, 0.219, 0.177

39
C[C@@H](S[C@@H](CO)Oc1nc(N(C)C)no1)S(=O)(=O)NCO C9H18N4O6S2
C -0.0345 4.0364 -1.0264
C -0.1075 2.7603 -0.1947
S -1.5586 1.8331 -0.7496
C -1.8036 0.6928 0.6391
C -2.5671 1.2821 1.7943
O -2.2923 0.4438 2.9121
O -2.5374 -0.4386 0.1642
C -1.8083 -1.3624 -0.4315
N -0.5176 -1.4198 -0.5604
C -0.3815 -2.5934 -1.2822
N 0.8177 -3.0222 -1.7351
C 2.0265 -2.4452 -1.1808
C 0.8789 -4.3785 -2.2426
N -1.5086 -3.2302 -1.5270
O -2.4876 -2.3561 -0.9540
S 1.4633 1.8826 -0.3744
O 2.4470 2.7820 0.1424
O 1.5406 1.3702 -1.7029
N 1.4260 0.6026 0.6237
C 1.5959 0.7731 2.0512
O 0.5176 1.4074 2.7117
H 0.0291 3.7949 -2.0863
H -0.9277 4.6324 -0.8533
H 0.8442 4.6103 -0.7436
H -0.1829 2.9803 0.8703
H -0.8389 0.3618 0.9939
H -2.2073 2.2968 1.9709
H -3.6315 1.3104 1.5570
H -2.8874 0.6689 3.6290
H 1.9894 -1.3618 -1.2461
H 2.1956 -2.7419 -0.1407
H 2.8653 -2.7912 -1.7793
H 0.0048 -4.5712 -2.8581
H 0.9045 -5.1176 -1.4365
H 1.7740 -4.4812 -2.8505
H 0.8743 -0.1760 0.2631
H 2.4606 1.4098 2.2034
H 1.7855 -0.2150 2.4679
H -0.1606 0.7703 2.9622